## Enthalpies of isomers (calculated, gas phase, 298.15 K)

### C4H6F5NO (±2 kJ/mol)

isomer: ΔH relative to the lowest isomer listed (kJ/mol)
- N[C@@H](CC(F)F)OC(F)(F)F: 0.0
- N[C@@](O)(CC(F)(F)F)C(F)F: 3.8

### C14H13ClO (±1.1 kJ/mol)

- Clc1ccc([C@@H]2CC[C@H]2c2ccco2)cc1: 0.0
- Clc1ccc([C@@H]2CC[C@@H]2c2ccco2)cc1: 7.1

### C5H6ClN3O2 (±0.9 kJ/mol)

- [N-]=[N+]=NC(=O)[C@@H]1C[C@@H](Cl)CO1: 0.0
- [N-]=[N+]=NC(=O)[C@@H]1C[C@H](Cl)CO1: 1.8